**Reaction energies, computed (isolated molecules, 298.15 K, ±0.02 eV)**

| reaction | type | ΔH (eV) | Gibbs energy of reaction (eV) | log10 K |
| --- | --- | --- | --- | --- |
| N#CCC(F)(F)F + chlorine, ClCl = N#CC(Cl)C(F)(F)F + hydrogen chloride, Cl | chlorination of a saturated carbon | -0.804 | -0.778 | 13.2 |
| N#CCC(F)F + methane, C = acetonitrile, CC#N + CC(F)F | exchange of groups with methane | -0.136 | -0.181 | 3.1 |
| N#CCc1ccncc1 + water, O = NC(=O)Cc1ccncc1 | addition of water to the C≡N bond | -0.819 | -0.332 | 5.6 |
| C=C(C)CC(=N)N + chlorine, ClCl = C=C(C)C(Cl)C(=N)N + hydrogen chloride, Cl | chlorination of a saturated carbon | -1.220 | -1.186 | 20.0 |
| C=CCCC(=N)N + 1,3-butadiene, C=CC=C = N=C(N)CCC1CC=CCC1 | Diels-Alder reaction with 1,3-butadiene | -1.730 | -1.092 | 18.5 |
| CC#CCC(=N)N + chlorine, ClCl = CC#CC(Cl)C(=N)N + hydrogen chloride, Cl | chlorination of a saturated carbon | -1.114 | -1.085 | 18.3 |
| CC(=O)CC(=N)N + methylamine, CN = CN=C(C)CC(=N)N + water, O | imine formation with methylamine | -0.032 | -0.013 | 0.2 |
| CC(=O)NCC(=N)N + methane, C = ethane, CC + N=C(N)CNC=O | exchange of groups with methane | 0.397 | 0.389 | -6.6 |
| CC(C)(C)CC(=N)N + chlorine, ClCl = CC(C)(C)C(Cl)C(=N)N + hydrogen chloride, Cl | chlorination of a saturated carbon | -1.274 | -1.235 | 20.9 |
| CN(C)CC(=N)N + chlorine, ClCl = CN(C)C(Cl)C(=N)N + hydrogen chloride, Cl | chlorination of a saturated carbon | -1.436 | -1.406 | 23.8 |
| COC(=O)CC(=N)N + methane, C = CCC(=O)OC + N=CN | exchange of groups with methane | 0.288 | 0.177 | -3.0 |
| COCC(=N)N + chlorine, ClCl = COC(Cl)C(=N)N + hydrogen chloride, Cl | chlorination of a saturated carbon | -1.339 | -1.308 | 22.1 |